**Computed conformers (isolated molecules, atoms numbered as in the SMILES, hydrogens last, from a machine-learned potential, ±0.004 eV)**

CC[C@]12CCCCO[C@@H]1CCN[C@@H]2N(C)C

conformer,shape,ΔE (eV)
1,C1-C2-C3-C4 -32°; N12-C13-N14-C15 -30°; C2 on C3 axial; C4 on C3 equatorial; O8 on C9 equatorial; N14 on C13 equatorial,0.000
2,C1-C2-C3-C4 -33°; N12-C13-N14-C15 -36°; C2 on C3 axial; C4 on C3 equatorial; O8 on C9 equatorial; N14 on C13 equatorial,0.013
3,C1-C2-C3-C4 74°; N12-C13-N14-C15 -38°; C2 on C3 axial; C4 on C3 equatorial; O8 on C9 equatorial; N14 on C13 equatorial,0.038
4,C1-C2-C3-C4 61°; N12-C13-N14-C15 -32°; C2 on C3 axial; C4 on C3 equatorial; O8 on C9 equatorial; N14 on C13 equatorial,0.105
5,C1-C2-C3-C4 79°; N12-C13-N14-C15 151°; C2 on C3 axial; C4 on C3 equatorial; O8 on C9 equatorial; N14 on C13 equatorial,0.147

CC[C@]12CCCN[C@H]1[C@H](C)CCC2

conformer,shape,ΔE (eV)
1,C1-C2-C3-C4 -56°; C2 on C3 axial; C13 on C3 equatorial; C9 on C8 axial; C2 on C3 equatorial; C4 on C3 axial; N7 on C8 equatorial; C10 on C9 equatorial,0.000
2,C1-C2-C3-C4 168°; C2 on C3 axial; C13 on C3 equatorial; C9 on C8 axial; C2 on C3 equatorial; C4 on C3 axial; N7 on C8 equatorial; C10 on C9 equatorial,0.013
3,C1-C2-C3-C4 48°; C2 on C3 axial; C13 on C3 equatorial; C9 on C8 axial; C2 on C3 equatorial; C4 on C3 axial; N7 on C8 equatorial; C10 on C9 equatorial,0.172
4,C1-C2-C3-C4 -46°,0.189
5,C1-C2-C3-C4 -173°,0.218

CC[C@]12CCCN[C@@H]1[C@H](C)CCC2

conformer,shape,ΔE (eV)
1,C1-C2-C3-C4 -46°; C2 on C3 axial; C13 on C3 equatorial; C9 on C8 equatorial; C2 on C3 axial; C4 on C3 equatorial; N7 on C8 equatorial; C10 on C9 axial,0.000
2,C1-C2-C3-C4 -48°,0.158
3,C1-C2-C3-C4 -70°,0.286
4,C1-C2-C3-C4 61°,0.323

CC[C@]12CCCO[C@H]1C[C@H](CO)[C@@H]2C(=O)O

conformer,shape,ΔE (eV)
1,C1-C2-C3-C4 -54°; C9-C10-C11-O12 -173°; C10-C11-O12-H34 -64°; C10-C13-C14-O15 -44°; C13-C14-O16-H36 180°; C2 on C3 axial; C13 on C3 equatorial; C9 on C8 axial,0.000
2,C1-C2-C3-C4 -55°; C9-C10-C11-O12 69°; C10-C11-O12-H34 -170°; C10-C13-C14-O15 -45°; C13-C14-O16-H36 179°; C2 on C3 axial; C13 on C3 equatorial; C9 on C8 axial,0.019
3,C1-C2-C3-C4 58°; C9-C10-C11-O12 -180°; C10-C11-O12-H34 74°; C10-C13-C14-O15 -75°; C13-C14-O16-H36 -176°,0.045
4,C1-C2-C3-C4 -57°; C9-C10-C11-O12 -177°; C10-C11-O12-H34 -66°; C10-C13-C14-O15 -55°; C13-C14-O16-H36 -179°,0.060
5,C1-C2-C3-C4 58°; C9-C10-C11-O12 -176°; C10-C11-O12-H34 178°; C10-C13-C14-O15 -42°; C13-C14-O16-H36 178°; C2 on C3 axial; C13 on C3 axial; C9 on C8 axial,0.065

CC[C@]12CCCO[C@H]1C[C@@H](CO)[C@H]2C(=O)O

conformer,shape,ΔE (eV)
1,C1-C2-C3-C4 -55°; C9-C10-C11-O12 54°; C10-C11-O12-H34 75°; C10-C13-C14-O15 60°; C13-C14-O16-H36 180°; C2 on C3 axial; C13 on C3 equatorial; C9 on C8 axial; hydrogen bond O12-H···O15 1.94 Å,0.000
2,C1-C2-C3-C4 73°; C9-C10-C11-O12 -176°; C10-C11-O12-H34 -74°; C10-C13-C14-O15 -102°; C13-C14-O16-H36 8°; C2 on C3 equatorial; C13 on C3 axial; C9 on C8 equatorial; hydrogen bond O12-H···O15 2.19 Å; hydrogen bond O16-H···O7 1.68 Å,0.066
3,C1-C2-C3-C4 -56°; C9-C10-C11-O12 -180°; C10-C11-O12-H34 -166°; C10-C13-C14-O15 47°; C13-C14-O16-H36 -180°; C2 on C3 axial; C13 on C3 equatorial; C9 on C8 axial,0.112
4,C1-C2-C3-C4 -57°; C9-C10-C11-O12 -60°; C10-C11-O12-H34 179°; C10-C13-C14-O15 69°; C13-C14-O16-H36 179°; C2 on C3 axial; C13 on C3 equatorial; C9 on C8 axial,0.147
5,C1-C2-C3-C4 -57°; C9-C10-C11-O12 -64°; C10-C11-O12-H34 65°; C10-C13-C14-O15 72°; C13-C14-O16-H36 178°; C2 on C3 axial; C13 on C3 equatorial; C9 on C8 axial,0.163

CC[C@]12CCCS[C@H]1CS[C@H](C#Cc1conn1)C2

conformer,shape,ΔE (eV)
1,C1-C2-C3-C4 -47°,0.000
2,C1-C2-C3-C4 171°,0.028
3,C1-C2-C3-C4 175°,0.047
4,C1-C2-C3-C4 -51°,0.062
5,C1-C2-C3-C4 66°,0.065